# Electron affinities of radicals, calculated (isolated molecules, 298.15 K, from a machine-learned potential, ±0.03 eV)

radical: anion; electron affinity (eV)
[NH]CCC(=O)c1cccc(-c2ccccc2)c1: [NH-]CCC(=O)c1cccc(-c2ccccc2)c1; 1.505
NC[CH]C(=O)c1cccc(-c2ccccc2)c1: NC[CH-]C(=O)c1cccc(-c2ccccc2)c1; 2.319
CC[N]C(=O)OCF: CC[N-]C(=O)OCF; 3.009